# Enthalpies of isomers (computed, isolated molecules, 298.15 K)

## C12H13F3OSi (±0.03 eV)

isomer: relative enthalpy (eV)
C=CO[C@H]([SiH3])/C=C/c1ccc(C(F)(F)F)cc1: 0.134
C=C[C@H](O/C=C/[SiH3])c1ccc(C(F)(F)F)cc1: 0.000

## C2H4ClNS (±0.007 eV)

S[N@]1C[C@H]1Cl: 0.000
S[N@]1C[C@@H]1Cl: 0.000

## C11H13ClF3NO4S (±0.013 eV)

CC(=O)N(C(=O)CCO)[C@]1(F)SCO[C@@]1(Cl)/C=C\C(F)F: 0.087
CC(=O)N(C(=O)CCO)[C@]1(F)SCO[C@]1(Cl)/C=C\C(F)F: 0.109
CC(=O)N(C(=O)CCO)[C@]1(F)SCO[C@]1(Cl)/C=C/C(F)F: 0.000
CC(=O)N(C(=O)CCO)[C@]1(F)SCO[C@@]1(Cl)/C=C/C(F)F: 0.032

## C16H21N3O (±0.04 eV)

CCn1cc(C)c(C(=O)CCN(C)c2ccccn2)c1: 0.457
COC(C)(C)c1ccccc1[C@H](C)c1ncc(N)cn1: 0.624
C=C[C@H]1CCC[C@H]2N[C@@H](C(=O)Nc3ccccc3)N[C@H]12: 0.390
C[C@H]1CCN[C@@](N)(OCc2cccc3cccnc23)C1: 0.024
CC(=O)N(c1ccccc1C#N)[C@H]1CCCCNCC1: 0.560
C(#C[C@]12CCCCN[C@@H]1COCCN2)c1ccccn1: 3.064
Cc1cc2cc(/C=C/O)cc(NCN)c2nc1C(C)C: 0.173
NCc1cc(C#C[C@@H]2CC[C@@H](C=O)CC2)cc(NN)c1: 2.783
Nc1cccc2cnc(C[C@H]3CCCCCOC3)nc12: 0.252
CN(c1cccc2c1CCCC2)c1nc[nH]c1CCO: 0.293
CC(C)(C)c1cnc(NCc2ccccc2)c(O)c1N: 0.000
NNc1cccc2cccc(OCN3CCCCC3)c12: 1.351

## C6H10O4S (±0.009 eV)

CS(=O)(=O)CC(=O)/C=C/CO: 0.000
CS(=O)(=O)CC(=O)/C=C\CO: 0.067

## C11H16BrN3O3S (±0.013 eV)

CC(=O)[C@H]1SCOC[C@@H]1CN[C@H](N)c1nocc1Br: 0.035
CC(=O)[C@H]1SCOC[C@@H]1CN[C@@H](N)c1nocc1Br: 0.111
CC(=O)[C@H]1SCOC[C@H]1CN[C@H](N)c1nocc1Br: 0.170
CC(=O)[C@H]1SCOC[C@H]1CN[C@@H](N)c1nocc1Br: 0.000